Electron affinities of radicals, computed (gas phase, 298.15 K, ±0.02 eV)

radical	anion	electron affinity (eV)
CC(C)(C)C1=CN=C[N]1	CC(C)(C)c1cnc[n-]1	2.565